Computed bonds broken and formed (gas phase, 298.15 K, bond dissociation enthalpies in kJ/mol, ±3 kJ/mol)

COC(=O)c1cnccc1Cc1ccccc1 + water, O -> O=C(O)c1cnccc1Cc1ccccc1 + methanol, CO; broken C-O in COC(=O)c1cnccc1Cc1ccccc1 415.8, O-H in water, O 496.4; formed C-O in O=C(O)c1cnccc1Cc1ccccc1 452.5, O-H in methanol, CO 438.1; ΔH 912.2 - 890.6 = 21.6 kJ/mol